Relaxed molecules: calculated positions (Å); atoms in the order of the SMILES, hydrogens last

C=C[C@H](F)O/C=C/NC(C)=O

21
C=C[C@H](F)O/C=C/NC(C)=O
C 0.743 -4.080 -1.595
C 1.485 -3.214 -0.912
C 1.044 -1.815 -0.675
F 1.903 -0.948 -1.333
O 1.101 -1.559 0.685
C 0.480 -0.420 1.130
C 0.056 0.595 0.378
N -0.596 1.701 0.934
C -1.082 2.719 0.159
C -1.718 3.856 0.917
O -0.992 2.712 -1.053
H -0.217 -3.794 -2.002
H 1.074 -5.093 -1.766
H 2.448 -3.480 -0.499
H 0.042 -1.616 -1.063
H 0.371 -0.439 2.205
H 0.189 0.663 -0.690
H -0.716 1.752 1.929
H -1.913 3.618 1.960
H -2.648 4.121 0.423
H -1.055 4.717 0.869

O[C@@H](C(F)F)[C@H](O)CC(F)F

19
O[C@@H](C(F)F)[C@H](O)CC(F)F
O -2.328 -0.533 0.549
C -1.099 0.131 0.771
C -0.413 -0.477 1.979
F -1.306 -0.511 3.011
F 0.615 0.314 2.373
C -0.319 -0.045 -0.524
O -0.142 -1.425 -0.803
C 1.055 0.590 -0.521
C 1.673 0.546 -1.892
F 0.937 1.300 -2.758
F 2.915 1.095 -1.848
H -2.824 -0.540 1.371
H -1.249 1.197 0.975
H -0.043 -1.486 1.814
H -0.927 0.419 -1.307
H -1.018 -1.819 -0.834
H 1.000 1.633 -0.209
H 1.716 0.061 0.163
H 1.753 -0.454 -2.307

C=C[C@H](CC1CCC1)C(=O)O

25
C=C[C@H](CC1CCC1)C(=O)O
C 1.636 -2.787 1.701
C 0.462 -2.286 1.327
C 0.303 -1.281 0.223
C -0.346 0.012 0.740
C -0.507 1.059 -0.340
C 0.763 1.666 -0.981
C 0.029 3.024 -1.027
C -0.925 2.490 0.065
C -0.513 -1.850 -0.912
O -0.154 -1.940 -2.056
O -1.741 -2.245 -0.506
H 1.713 -3.493 2.515
H 2.552 -2.505 1.199
H -0.446 -2.586 1.837
H 1.280 -1.051 -0.202
H 0.291 0.407 1.535
H -1.314 -0.226 1.188
H -1.171 0.698 -1.129
H 1.579 1.687 -0.257
H 1.121 1.237 -1.914
H -0.493 3.155 -1.973
H 0.602 3.923 -0.809
H -1.979 2.754 0.006
H -0.552 2.728 1.062
H -2.186 -2.588 -1.291